Bond dissociation enthalpies (computed, isolated molecules, 298.15 K, some bonds left out, from a machine-learned potential, ±0.02 eV)

Sc1ccccc1S:

| bond | radicals formed | bond dissociation enthalpy (eV) |
| --- | --- | --- |
| C-H | Sc1c[c]ccc1S + [H] (hydrogen atom) | 4.905 |
| C-H | Sc1[c]cccc1S + [H] (hydrogen atom) | 4.884 |
| C-S | [SH] (sulfanyl radical) + Sc1[c]cccc1 | 3.837 |
| S-H | [S]c1ccccc1S + [H] (hydrogen atom) | 3.391 |

CC(CCF)C(=O)OO:

| bond | radicals formed | bond dissociation enthalpy (eV) |
| --- | --- | --- |
| C-F | [CH2]CC(C)C(=O)OO + [F] (fluorine atom) | 4.905 |
| C-H | [CH2]C(CCF)C(=O)OO + [H] (hydrogen atom) | 4.450 |
| C-H | CC([CH]CF)C(=O)OO + [H] (hydrogen atom) | 4.401 |
| C-H | CC(C[CH]F)C(=O)OO + [H] (hydrogen atom) | 4.329 |
| O-H | CC(CCF)C(=O)O[O] + [H] (hydrogen atom) | 4.225 |
| C-C | [CH2]C(C)C(=O)OO + [CH2]F | 4.032 |
| C-H | C[C](CCF)C(=O)OO + [H] (hydrogen atom) | 3.934 |
| C-C | [CH3] (methyl radical) + O=C([CH]CCF)OO | 3.649 |
| C-C | C[CH]C(=O)OO + [CH2]CF | 3.612 |
| C-O | CC([C]=O)CCF + [O]O | 3.593 |
| O-O | CC(CCF)C([O])=O + [OH] (hydroxyl radical) | 2.012 |

CN1CCC(N(C)C)C1:

| bond | radicals formed | bond dissociation enthalpy (eV) |
| --- | --- | --- |
| C-H | CN1C[CH]C(N(C)C)C1 + [H] (hydrogen atom) | 4.289 |
| C-H | [CH2]N1CCC(N(C)C)C1 + [H] (hydrogen atom) | 4.003 |
| C-H | [CH2]N(C)C1CCN(C)C1 + [H] (hydrogen atom) | 4.001 |
| C-H | CN1CC[C](N(C)C)C1 + [H] (hydrogen atom) | 3.971 |
| C-H | CN1[CH]CC(N(C)C)C1 + [H] (hydrogen atom) | 3.939 |
| C-H | CN1[CH]C(N(C)C)CC1 + [H] (hydrogen atom) | 3.938 |
| C-N | C[N]C1CCN(C)C1 + [CH3] (methyl radical) | 3.388 |
| C-N | CN1C[CH]CC1 + C[N]C | 3.371 |
| C-N | [CH3] (methyl radical) + CN(C)C1CC[N]C1 | 3.360 |

CCC(Cl)C(C)=O:

| bond | radicals formed | bond dissociation enthalpy (eV) |
| --- | --- | --- |
| C-H | [CH2]CC(Cl)C(C)=O + [H] (hydrogen atom) | 4.398 |
| C-H | C[CH]C(Cl)C(C)=O + [H] (hydrogen atom) | 4.231 |
| C-H | [CH2]C(=O)C(Cl)CC + [H] (hydrogen atom) | 4.152 |
| C-C | [CH3] (methyl radical) + [CH2]C(Cl)C(C)=O | 3.886 |
| C-H | CC[C](Cl)C(C)=O + [H] (hydrogen atom) | 3.747 |
| C-C | CCC(Cl)[C]=O + [CH3] (methyl radical) | 3.677 |
| C-C | [CH2]C (ethyl radical) + CC(=O)[CH]Cl | 3.450 |
| C-C | CC[CH]Cl + C[C]=O (acetyl radical) | 3.435 |
| C-Cl | CC[CH]C(C)=O + [Cl] (chlorine atom) | 3.253 |

C=NCCCl:

| bond | radicals formed | bond dissociation enthalpy (eV) |
| --- | --- | --- |
| C-H | C=NC[CH]Cl + [H] (hydrogen atom) | 4.278 |
| C-H | [CH]=NCCCl + [H] (hydrogen atom) | 4.249 |
| C-H | C=N[CH]CCl + [H] (hydrogen atom) | 3.752 |
| C-Cl | [CH2]CN=C + [Cl] (chlorine atom) | 3.702 |
| C-C | [CH2]N=C + [CH2]Cl | 3.326 |
| C-N | C=[N] + [CH2]CCl | 3.177 |

C=CN(C)CCl:

| bond | radicals formed | bond dissociation enthalpy (eV) |
| --- | --- | --- |
| C-H | [CH]=CN(C)CCl + [H] (hydrogen atom) | 4.891 |
| C-H | C=[C]N(C)CCl + [H] (hydrogen atom) | 4.720 |
| C-N | [CH]=C (vinyl radical) + C[N]CCl | 4.321 |
| C-H | C=CN(C)[CH]Cl + [H] (hydrogen atom) | 4.115 |
| C-H | [CH2]N(C=C)CCl + [H] (hydrogen atom) | 4.107 |
| C-Cl | [CH2]N(C)C=C + [Cl] (chlorine atom) | 3.423 |
| C-N | C=C[N]CCl + [CH3] (methyl radical) | 3.240 |
| C-N | C=C[N]C + [CH2]Cl | 3.153 |

CCOC(=O)C[N+](=O)[O-]:

| bond | radicals formed | bond dissociation enthalpy (eV) |
| --- | --- | --- |
| C-H | [CH2]COC(=O)C[N+](=O)[O-] + [H] (hydrogen atom) | 4.470 |
| C-O | CC[O] + O=[C]C[N+](=O)[O-] | 4.376 |
| C-H | CCOC(=O)[CH][N+](=O)[O-] + [H] (hydrogen atom) | 4.295 |
| C-H | C[CH]OC(=O)C[N+](=O)[O-] + [H] (hydrogen atom) | 4.280 |
| C-O | [CH2]C (ethyl radical) + [O]C(=O)C[N+](=O)[O-] | 4.058 |
| C-C | [CH3] (methyl radical) + [CH2]OC(=O)C[N+](=O)[O-] | 3.976 |
| C-C | CCO[C]=O + [CH2][N+](=O)[O-] | 3.827 |
| C-N | [CH2]C(=O)OCC + O=[N+][O-] | 2.264 |

O=CCC[SiH3]:

| bond | radicals formed | bond dissociation enthalpy (eV) |
| --- | --- | --- |
| C-H | O=CC[CH][SiH3] + [H] (hydrogen atom) | 4.211 |
| Si-H | O=CCC[SiH2] + [H] (hydrogen atom) | 4.017 |
| C-H | O=[C]CC[SiH3] + [H] (hydrogen atom) | 3.871 |
| C-H | O=C[CH]C[SiH3] + [H] (hydrogen atom) | 3.793 |
| C-Si | [CH2]CC=O + [SiH3] | 3.710 |
| C-C | [CH]=O (formyl radical) + [CH2]C[SiH3] | 3.533 |
| C-C | [CH2]C=O + [CH2][SiH3] | 3.469 |